# Electron affinities of radicals, computed (gas phase, 298.15 K, from a machine-learned potential, ±0.5 kcal/mol)

radical: anion | electron affinity (kcal/mol)
- C[N]c1cc(C)on1: C[N-]c1cc(C)on1 | 41.5
- C[N]c1cc(F)ns1: C[N-]c1cc(F)ns1 | 55.7